**Bond dissociation enthalpies, calculated (isolated molecules, 298.15 K, machine-learned potential, ±2 kJ/mol)**

**CC(C)ON=CC1(C(N)=O)CCC(F)CO1**

| bond | radicals formed | bond dissociation enthalpy (kJ/mol) |
| --- | --- | --- |
| N-O | CC(C)[O] + [N]=CC1(C(N)=O)CCC(F)CO1 | 227 |
| C-O | C[CH]C (isopropyl radical) + NC(=O)C1(C=N[O])CCC(F)CO1 | 286 |
| C-C | CC(C)ON=C[C]1CCC(F)CO1 + N[C]=O | 293 |
| C-C | [CH]=NOC(C)C + NC(=O)[C]1CCC(F)CO1 | 358 |
| C-C | [CH3] (methyl radical) + C[CH]ON=CC1(C(N)=O)CCC(F)CO1 | 374 |
| C-H | CC(C)ON=CC1(C(N)=O)CCC(F)[CH]O1 + [H] (hydrogen atom) | 404 |
| C-H | C[C](C)ON=CC1(C(N)=O)CCC(F)CO1 + [H] (hydrogen atom) | 406 |
| C-H | CC(C)ON=CC1(C(N)=O)CC[C](F)CO1 + [H] (hydrogen atom) | 419 |
| C-H | CC(C)ON=CC1(C(N)=O)[CH]CC(F)CO1 + [H] (hydrogen atom) | 420 |
| C-H | CC(C)ON=CC1(C(N)=O)C[CH]C(F)CO1 + [H] (hydrogen atom) | 421 |
| C-N | CC(C)ON=CC1([C]=O)CCC(F)CO1 + [NH2] (amino radical) | 428 |
| C-H | [CH2]C(C)ON=CC1(C(N)=O)CCC(F)CO1 + [H] (hydrogen atom) | 432 |
| C-H | CC(C)ON=[C]C1(C(N)=O)CCC(F)CO1 + [H] (hydrogen atom) | 439 |
| C-F | CC(C)ON=CC1(C(N)=O)CC[CH]CO1 + [F] (fluorine atom) | 482 |
| N-H | CC(C)ON=CC1(C([NH])=O)CCC(F)CO1 + [H] (hydrogen atom) | 485 |

**CC(=O)COC(=O)C(N)OC(C)=O**

| bond | radicals formed | bond dissociation enthalpy (kJ/mol) |
| --- | --- | --- |
| C-O | CC(=O)COC(=O)[CH]N + CC([O])=O | 298 |
| C-C | C[C]=O (acetyl radical) + [CH2]OC(=O)C(N)OC(C)=O | 343 |
| C-O | [CH2]C(C)=O + CC(=O)OC(N)C([O])=O | 346 |
| C-N | CC(=O)COC(=O)[CH]OC(C)=O + [NH2] (amino radical) | 350 |
| C-H | CC(=O)COC(=O)[C](N)OC(C)=O + [H] (hydrogen atom) | 355 |
| C-C | [CH3] (methyl radical) + CC(=O)OC(N)C(=O)OC[C]=O | 356 |
| C-C | CC(=O)CO[C]=O + CC(=O)O[CH]N | 372 |
| C-H | CC(=O)[CH]OC(=O)C(N)OC(C)=O + [H] (hydrogen atom) | 384 |
| C-H | [CH2]C(=O)COC(=O)C(N)OC(C)=O + [H] (hydrogen atom) | 397 |
| C-C | CC(=O)COC(=O)C(N)O[C]=O + [CH3] (methyl radical) | 398 |
| C-H | [CH2]C(=O)OC(N)C(=O)OCC(C)=O + [H] (hydrogen atom) | 415 |
| C-O | CC(=O)C[O] + CC(=O)OC(N)[C]=O | 417 |
| C-O | CC(=O)COC(=O)C(N)[O] + C[C]=O (acetyl radical) | 424 |
| N-H | CC(=O)COC(=O)C([NH])OC(C)=O + [H] (hydrogen atom) | 434 |

**N#Cc1cccc(C(F)(F)F)n1**

| bond | radicals formed | bond dissociation enthalpy (kJ/mol) |
| --- | --- | --- |
| C-C | N#Cc1ccc[c]n1 + F[C](F)F | 433 |
| C-H | N#Cc1c[c]cc(C(F)(F)F)n1 + [H] (hydrogen atom) | 475 |
| C-H | N#Cc1cc[c]c(C(F)(F)F)n1 + [H] (hydrogen atom) | 482 |
| C-H | N#Cc1[c]ccc(C(F)(F)F)n1 + [H] (hydrogen atom) | 482 |
| C-F | N#Cc1cccc([C](F)F)n1 + [F] (fluorine atom) | 494 |
| C-C | [C]#N + FC(F)(F)c1ccc[c]n1 | 523 |

**CSc1cc(S)no1**

| bond | radicals formed | bond dissociation enthalpy (kJ/mol) |
| --- | --- | --- |
| C-S | [CH3] (methyl radical) + [S]c1cc(S)no1 | 278 |
| S-H | CSc1cc([S])no1 + [H] (hydrogen atom) | 353 |
| C-S | CSc1c[c]no1 + [SH] (sulfanyl radical) | 383 |
| C-S | C[S] + Sc1c[c]on1 | 387 |
| C-H | [CH2]Sc1cc(S)no1 + [H] (hydrogen atom) | 400 |
| C-H | CSc1[c]c(S)no1 + [H] (hydrogen atom) | 510 |

**C#Cc1cccc(C(=O)OCC(C)C)c1**

| bond | radicals formed | bond dissociation enthalpy (kJ/mol) |
| --- | --- | --- |
| C-C | C#Cc1cccc(C(=O)O[CH2])c1 + C[CH]C (isopropyl radical) | 370 |
| C-C | C#Cc1cccc(C(=O)OC[CH]C)c1 + [CH3] (methyl radical) | 374 |
| C-O | C#Cc1cccc(C([O])=O)c1 + [CH2]C(C)C | 380 |
| C-H | C#Cc1cccc(C(=O)OC[C](C)C)c1 + [H] (hydrogen atom) | 406 |
| C-H | C#Cc1cccc(C(=O)O[CH]C(C)C)c1 + [H] (hydrogen atom) | 411 |
| C-O | C#Cc1cccc([C]=O)c1 + CC(C)C[O] | 422 |
| C-H | C#Cc1cccc(C(=O)OCC([CH2])C)c1 + [H] (hydrogen atom) | 427 |
| C-C | C#Cc1c[c]ccc1 + CC(C)CO[C]=O | 449 |
| C-H | C#Cc1c[c]cc(C(=O)OCC(C)C)c1 + [H] (hydrogen atom) | 473 |
| C-H | C#Cc1cc[c]c(C(=O)OCC(C)C)c1 + [H] (hydrogen atom) | 477 |
| C-H | C#Cc1[c]ccc(C(=O)OCC(C)C)c1 + [H] (hydrogen atom) | 477 |
| C-H | C#Cc1[c]c(C(=O)OCC(C)C)ccc1 + [H] (hydrogen atom) | 480 |
| C-H | [C]#Cc1cccc(C(=O)OCC(C)C)c1 + [H] (hydrogen atom) | 549 |
| C-C | [C]#C + CC(C)COC(=O)c1c[c]ccc1 | 584 |